## Computed enthalpies of isomers (gas phase, 298.15 K, ±0.4 kcal/mol)

### C14H19N3O3S

isomer,relative enthalpy (kcal/mol)
CC(=O)N[C@@H]1CC[C@@H]1NC(=O)[C@@H](CO)c1ccc(S)cn1,1.7
CC(=O)N[C@@H]1CC[C@@H]1NC(=O)[C@H](CO)c1ccc(S)cn1,1.3
CC(=O)N[C@@H]1CC[C@H]1NC(=O)[C@@H](CO)c1ccc(S)cn1,0.5
CC(=O)N[C@@H]1CC[C@H]1NC(=O)[C@H](CO)c1ccc(S)cn1,0.0

### C8H7F3O2S

isomer,relative enthalpy (kcal/mol)
O=CC#C[C@@H]1C[C@@H](OC(F)(F)F)CS1,59.9
O[C@@H](/C=C/OC(F)(F)F)c1cccs1,34.2
O/C(=C\c1cccs1)COC(F)(F)F,26.3
O=C[C@@H](COC(F)(F)F)c1cccs1,24.2
CS(=O)(=O)c1ccccc1C(F)(F)F,23.3
CC(=O)Cc1ccc(OC(F)(F)F)s1,22.5
O=C(COC(F)(F)F)Cc1cccs1,20.8
O=C(Cc1cccs1)[C@@H](O)C(F)(F)F,19.1
O=C(CC(F)(F)F)[C@@H](O)c1cccs1,18.0
O=C(O)[C@@H](Cc1cccs1)C(F)(F)F,0.0

### C8H13NO2

isomer,relative enthalpy (kcal/mol)
C=C(/C=C/[N+](=O)[O-])C(C)(C)C,90.2
NC[C@@H]1CCC(=O)[C@H](C=O)C1,14.5
CC(=O)O[C@@H](CC#N)C(C)C,0.0

### C3H9FO2Si

isomer,relative enthalpy (kcal/mol)
COCO[SiH2]CF,59.5
OCCO[SiH2]CF,53.5
OCC[SiH2]OCF,42.2
OCCCO[SiH2]F,0.0